Calculated bond dissociation enthalpy by substituent (gas phase, 298.15 K, ±2 kJ/mol):

substituent,molecule,product,bond dissociation enthalpy (kJ/mol)
H,O=C(CS)c1ccccc1,O=C(CS)c1[c]cccc1 + [H],466
hydroxymethyl,O=C(CS)c1cccc(CO)c1,O=C(CS)c1[c]ccc(CO)c1 + [H],467
formyl,O=Cc1cccc(C(=O)CS)c1,O=Cc1cc[c]c(C(=O)CS)c1 + [H],468
ethyl,CCc1cccc(C(=O)CS)c1,CCc1cc[c]c(C(=O)CS)c1 + [H],468
isopropyl,CC(C)c1cccc(C(=O)CS)c1,CC(C)c1cc[c]c(C(=O)CS)c1 + [H],468
methyl,Cc1cccc(C(=O)CS)c1,Cc1cc[c]c(C(=O)CS)c1 + [H],468
carbamoyl,NC(=O)c1cccc(C(=O)CS)c1,NC(=O)c1cc[c]c(C(=O)CS)c1 + [H],468
tert-butyl,CC(C)(C)c1cccc(C(=O)CS)c1,CC(C)(C)c1cc[c]c(C(=O)CS)c1 + [H],468
vinyl,C=Cc1cccc(C(=O)CS)c1,C=Cc1cc[c]c(C(=O)CS)c1 + [H],468
ethynyl,C#Cc1cccc(C(=O)CS)c1,C#Cc1cc[c]c(C(=O)CS)c1 + [H],469
aminomethyl,NCc1cccc(C(=O)CS)c1,NCc1cc[c]c(C(=O)CS)c1 + [H],469
acetyl,CC(=O)c1cccc(C(=O)CS)c1,CC(=O)c1cc[c]c(C(=O)CS)c1 + [H],469
phenyl,O=C(CS)c1cccc(-c2ccccc2)c1,O=C(CS)c1[c]ccc(-c2ccccc2)c1 + [H],469
carboxy,O=C(O)c1cccc(C(=O)CS)c1,O=C(CS)c1[c]ccc(C(=O)O)c1 + [H],469
cyclopropyl,O=C(CS)c1cccc(C2CC2)c1,O=C(CS)c1[c]ccc(C2CC2)c1 + [H],469
cyano,N#Cc1cccc(C(=O)CS)c1,N#Cc1cc[c]c(C(=O)CS)c1 + [H],469
trifluoromethyl,O=C(CS)c1cccc(C(F)(F)F)c1,O=C(CS)c1[c]ccc(C(F)(F)F)c1 + [H],469
bromo,O=C(CS)c1cccc(Br)c1,O=C(CS)c1[c]ccc(Br)c1 + [H],470
methylthio,CSc1cccc(C(=O)CS)c1,CSc1cc[c]c(C(=O)CS)c1 + [H],470
mercapto,O=C(CS)c1cccc(S)c1,O=C(CS)c1[c]ccc(S)c1 + [H],470
chloro,O=C(CS)c1cccc(Cl)c1,O=C(CS)c1[c]ccc(Cl)c1 + [H],470
methoxycarbonyl,COC(=O)c1cccc(C(=O)CS)c1,COC(=O)c1cc[c]c(C(=O)CS)c1 + [H],470
acetamido,CC(=O)Nc1cccc(C(=O)CS)c1,CC(=O)Nc1cc[c]c(C(=O)CS)c1 + [H],470
methoxy,COc1cccc(C(=O)CS)c1,COc1cc[c]c(C(=O)CS)c1 + [H],471
benzyl,O=C(CS)c1cccc(Cc2ccccc2)c1,O=C(CS)c1[c]ccc(Cc2ccccc2)c1 + [H],471
fluoro,O=C(CS)c1cccc(F)c1,O=C(CS)c1[c]ccc(F)c1 + [H],471
hydroxy,O=C(CS)c1cccc(O)c1,O=C(CS)c1[c]ccc(O)c1 + [H],471
acetoxy,CC(=O)Oc1cccc(C(=O)CS)c1,CC(=O)Oc1cc[c]c(C(=O)CS)c1 + [H],471
nitro,O=C(CS)c1cccc([N+](=O)[O-])c1,O=C(CS)c1[c]ccc([N+](=O)[O-])c1 + [H],472
amino,Nc1cccc(C(=O)CS)c1,Nc1cc[c]c(C(=O)CS)c1 + [H],472
dimethylamino,CN(C)c1cccc(C(=O)CS)c1,CN(C)c1cc[c]c(C(=O)CS)c1 + [H],472
methylsulfonyl,CS(=O)(=O)c1cccc(C(=O)CS)c1,CS(=O)(=O)c1cc[c]c(C(=O)CS)c1 + [H],473

substituent,molecule,product,bond dissociation enthalpy (kJ/mol)
cyclobutyl,c1cc(CC2CCC2)cc(C2CCC2)c1,[c]1cccc(C2CCC2)c1 + [CH2]C1CCC1,425
H,benzylcyclobutane (c1ccc(CC2CCC2)cc1),[c]1ccccc1 + [CH2]C1CCC1,427
dimethylphosphino,CP(C)c1cccc(CC2CCC2)c1,CP(C)c1c[c]ccc1 + [CH2]C1CCC1,428
hydroxymethyl,OCc1cccc(CC2CCC2)c1,OCc1c[c]ccc1 + [CH2]C1CCC1,428
vinyl,C=Cc1cccc(CC2CCC2)c1,C=Cc1c[c]ccc1 + [CH2]C1CCC1,428
chloromethyl,ClCc1cccc(CC2CCC2)c1,ClCc1c[c]ccc1 + [CH2]C1CCC1,430
carboxy,O=C(O)c1cccc(CC2CCC2)c1,O=C(O)c1c[c]ccc1 + [CH2]C1CCC1,431

substituent,molecule,product,bond dissociation enthalpy (kJ/mol)
dimethylamino,CN(C)CC(=O)c1cccc(Br)c1,CN(C)C[C]=O + Brc1c[c]ccc1,401
tert-butyl,CC(C)(C)CC(=O)c1cccc(Br)c1,CC(C)(C)C[C]=O + Brc1c[c]ccc1,403
bromo,O=C(CBr)c1cccc(Br)c1,O=[C]CBr + Brc1c[c]ccc1,404
methoxy,COCC(=O)c1cccc(Br)c1,COC[C]=O + Brc1c[c]ccc1,404
chloro,O=C(CCl)c1cccc(Br)c1,O=[C]CCl + Brc1c[c]ccc1,405
fluoro,O=C(CF)c1cccc(Br)c1,O=[C]CF + Brc1c[c]ccc1,406
amino,NCC(=O)c1cccc(Br)c1,NC[C]=O + Brc1c[c]ccc1,406
vinyl,C=CCC(=O)c1cccc(Br)c1,C=CC[C]=O + Brc1c[c]ccc1,407
mercapto,O=C(CS)c1cccc(Br)c1,O=[C]CS + Brc1c[c]ccc1,407
cyclopropyl,O=C(CC1CC1)c1cccc(Br)c1,O=[C]CC1CC1 + Brc1c[c]ccc1,407
isopropyl,CC(C)CC(=O)c1cccc(Br)c1,CC(C)C[C]=O + Brc1c[c]ccc1,408
H,CC(=O)c1cccc(Br)c1,C[C]=O + Brc1c[c]ccc1,408
trifluoromethyl,O=C(CC(F)(F)F)c1cccc(Br)c1,O=[C]CC(F)(F)F + Brc1c[c]ccc1,408
ethyl,CCCC(=O)c1cccc(Br)c1,CCC[C]=O + Brc1c[c]ccc1,408
methyl,CCC(=O)c1cccc(Br)c1,CC[C]=O + Brc1c[c]ccc1,408
acetoxy,CC(=O)OCC(=O)c1cccc(Br)c1,CC(=O)OC[C]=O + Brc1c[c]ccc1,410
methylthio,CSCC(=O)c1cccc(Br)c1,CSC[C]=O + Brc1c[c]ccc1,410
benzyl,O=C(CCc1ccccc1)c1cccc(Br)c1,O=[C]CCc1ccccc1 + Brc1c[c]ccc1,410
aminomethyl,NCCC(=O)c1cccc(Br)c1,NCC[C]=O + Brc1c[c]ccc1,411
formyl,O=CCC(=O)c1cccc(Br)c1,O=[C]CC=O + Brc1c[c]ccc1,411
phenyl,O=C(Cc1ccccc1)c1cccc(Br)c1,O=[C]Cc1ccccc1 + Brc1c[c]ccc1,411
ethynyl,C#CCC(=O)c1cccc(Br)c1,C#CC[C]=O + Brc1c[c]ccc1,411
carboxy,O=C(O)CC(=O)c1cccc(Br)c1,O=[C]CC(=O)O + Brc1c[c]ccc1,412
nitro,O=C(C[N+](=O)[O-])c1cccc(Br)c1,O=[C]C[N+](=O)[O-] + Brc1c[c]ccc1,412
methoxycarbonyl,COC(=O)CC(=O)c1cccc(Br)c1,COC(=O)C[C]=O + Brc1c[c]ccc1,412
acetyl,CC(=O)CC(=O)c1cccc(Br)c1,CC(=O)C[C]=O + Brc1c[c]ccc1,412
hydroxymethyl,O=C(CCO)c1cccc(Br)c1,O=[C]CCO + Brc1c[c]ccc1,413
carbamoyl,NC(=O)CC(=O)c1cccc(Br)c1,NC(=O)C[C]=O + Brc1c[c]ccc1,413
cyano,N#CCC(=O)c1cccc(Br)c1,N#CC[C]=O + Brc1c[c]ccc1,414
hydroxy,O=C(CO)c1cccc(Br)c1,O=[C]CO + Brc1c[c]ccc1,419
methylsulfonyl,CS(=O)(=O)CC(=O)c1cccc(Br)c1,CS(=O)(=O)C[C]=O + Brc1c[c]ccc1,419
acetamido,CC(=O)NCC(=O)c1cccc(Br)c1,CC(=O)NC[C]=O + Brc1c[c]ccc1,420